# Computed tautomeric equilibria (gas phase, 298.15 K, machine-learned potential, ±0.04 eV)

tautomer A: tautomer B | ΔH (A to B) (eV) | ΔG (A to B) (eV)
COC(C)(C)c1ccccc1C(C)c1ncc(N)cn1: COC(C)(C)c1ccccc1C(C)C1=NCC(=N)C=N1 | 1.123 | 1.117
COC(C)(C)c1ccccc1C(C)c1ncc(N)cn1: C=C(C1=NC=C(N)CN1)c1ccccc1C(C)(C)OC | 1.088 | 1.049
COC(C)(C)c1ccccc1C(C)c1ncc(N)cn1: C=C(C1=NCC(=N)CN1)c1ccccc1C(C)(C)OC | 1.174 | 1.143
COC(C)(C)c1ccccc1C(C)c1ncc(N)cn1: COC(C)(C)c1ccccc1C(C)=C1N=CC(=N)CN1 | 1.187 | 1.170
COC(C)(CNC(C)=O)C1CCCC1: COC(C)(CN=C(C)O)C1CCCC1 | 0.653 | 0.658
COC(C)(CNC(C)=O)C1CCCC1: C=C(O)NCC(C)(OC)C1CCCC1 | 1.063 | 1.067
COC(C)(OC(=O)c1nn[nH]c1OB(O)O)[Si](C)(C)CO: COC(C)(OC(=O)C1N=NN=C1OB(O)O)[Si](C)(C)CO | 0.719 | 0.695
COC(C)(OC(=O)c1nn[nH]c1OB(O)O)[Si](C)(C)CO: COC(C)(OC(=O)c1n[nH]nc1OB(O)O)[Si](C)(C)CO | -0.166 | -0.170
COC(C)(OC(=O)c1nn[nH]c1OB(O)O)[Si](C)(C)CO: COC(C)(OC(=O)c1[nH]nnc1OB(O)O)[Si](C)(C)CO | -0.203 | -0.226
COC(C)(OC(=O)c1nn[nH]c1OB(O)O)[Si](C)(C)CO: COC(C)(OC(O)=C1N=NN=C1OB(O)O)[Si](C)(C)CO | 0.804 | 0.817
COC(C)C(=NO)c1cnn(C=NO)n1: COC(C)C(=NO)c1cnn(CN=O)n1 | 0.618 | 0.603
COC(C)C(=NO)c1cnn(C=NO)n1: COC(C)C(N=O)c1cnn(CN=O)n1 | 1.395 | 1.331
COC(C)C(=NO)c1cnn(C=NO)n1: COC(C)C(N=O)=C1C=NN(C=NO)N1 | 1.357 | 1.328
COC(C)C(=NO)c1cnn(C=NO)n1: COC(C)C(N=O)c1cnn(C=NO)n1 | 0.809 | 0.741